# Geometry, calculated (isolated molecules, Å, at the energy minimum)

18
C5H6N4O2S
C -0.1466 -0.2626 -0.6346
N -0.0500 1.0273 1.3731
H 1.1475 0.2393 3.4459
N 0.3950 0.1960 -3.7002
H -1.2679 -0.1346 3.1279
C 0.4813 1.0357 -2.7380
H -1.2584 -1.9192 3.2099
O -0.6646 -1.1830 1.4470
H -0.3342 -1.2027 -1.1204
H 0.0021 -1.5635 -4.1155
C -0.2807 -0.1142 0.7469
O 0.0050 -1.0740 -3.2896
C 0.2446 0.8760 -1.2975
C -0.7254 -1.0381 2.8714
N 0.3220 2.0979 0.6609
H 0.7839 2.0276 -3.0424
S 0.8775 -1.0492 3.6807
N 0.4690 2.0414 -0.6256
SMILES: O/N=C\c1cc(OCS)nnn1

26
C11H12O2S
H 0.2934 1.8876 -0.1280
H 3.6556 -3.2659 2.5775
S 1.7680 -3.0751 1.0498
C -1.4087 0.7653 -2.4384
H -3.5102 0.9082 -2.7013
H -1.7707 2.6418 1.0158
C -1.5842 1.5796 0.9870
C -0.4193 -0.1297 -0.5111
H -2.4628 0.9591 0.8918
C 2.2594 -0.5712 1.1349
H 0.0284 -2.0818 -1.0190
C -0.4364 1.0306 1.7823
H 2.2251 0.4885 0.9411
H 0.1622 1.7181 2.3601
C 3.0694 -2.5516 2.0253
C 3.2171 -1.1939 1.9755
C 1.3898 -1.4645 0.5571
H -2.5434 1.3899 -4.1162
C 0.2943 -1.2533 -0.3742
O -0.5059 1.5460 -2.5683
O -1.4482 -0.1789 -1.4656
C -2.6307 0.6814 -3.3007
C -0.3358 1.1120 0.2849
H -0.5497 0.0481 2.2140
H 3.9874 -0.6613 2.5112
H -2.7440 -0.3293 -3.6855
SMILES: CC(=O)O/C(=C/c1cccs1)C1CC1

31
C9H13FN4O4
C 1.6277 -0.2922 -3.3191
H 3.2547 -3.7728 -1.8146
C -1.6158 1.1365 0.4320
O -0.2034 0.5403 2.3000
C -2.3522 2.1222 1.3232
H 3.7948 -3.4204 -3.4860
H -0.8883 0.9417 4.1296
C 1.3619 -0.4988 -1.9557
C -0.1942 0.9667 0.9297
C 0.5753 -0.1090 0.2023
H 0.0389 -1.0587 0.2336
O -4.3245 2.1424 3.3377
N -2.1738 1.7169 2.7106
H -3.4210 2.1380 1.1319
N 2.3058 -1.3464 -3.7601
N 1.8677 -1.6610 -1.5740
H -2.8977 1.4793 4.6182
N 2.4417 -2.1174 -2.6925
H -1.6021 1.4895 -0.5976
O 1.9726 -4.3686 -3.2399
H 1.5584 -0.2485 0.6515
H 1.3774 0.5349 -3.9563
H 1.7602 -4.1611 -4.1530
H -2.1164 0.1669 0.4593
C 2.9458 -3.4642 -2.8066
O 0.7054 0.3404 -1.1445
H 0.3499 1.9121 0.8557
H -1.9631 3.1333 1.1861
C -3.1991 1.7918 3.6080
C -0.8622 1.3963 3.1432
F -0.1245 2.5700 3.2471
SMILES: O=CN1CC[C@H](COc2cnn(CO)n2)O[C@H]1F